**Computed electron affinities of radicals (gas phase, 298.15 K, from a machine-learned potential, ±2 kJ/mol)**

radical: anion | electron affinity (kJ/mol)
- [C]#CC#CN1CCCO1: [C-]#CC#CN1CCCO1 | 283.8
- [C]#CC#Cc1ncns1: [C-]#CC#Cc1ncns1 | 396.7
- [C]#CC(O)C1CCCS1: [C-]#CC(O)C1CCCS1 | 324.5
- C#CC([O])C1CCCS1: C#CC([O-])C1CCCS1 | 247.9
- [C]#CC1(C)CCCCN1: [C-]#CC1(C)CCCCN1 | 294.5
- C#CC1(C)CCCC[N]1: C#CC1(C)CCCC[N-]1 | 108.0